Calculated conformers (isolated molecules, atoms numbered as in the SMILES, hydrogens last, machine-learned potential, ±0.4 kJ/mol):

CON1CCN(C=O)CC1

conformer,shape,relative energy (kJ/mol)
1,C1-O2-N3-C4 -124°; C5-N6-C7-O8 -177°,0.00
2,C1-O2-N3-C4 64°; C5-N6-C7-O8 4°,22.00
3,C1-O2-N3-C4 -139°; C5-N6-C7-O8 -3°,27.54

CON1CCN(CO)CC1

conformer,shape,relative energy (kJ/mol)
1,C1-O2-N3-C4 120°; C5-N6-C7-O8 68°; N6-C7-O8-H20 53°; O2 on N3 equatorial; C7 on N6 equatorial,0.00
2,C1-O2-N3-C4 120°; C5-N6-C7-O8 -67°; N6-C7-O8-H20 75°; O2 on N3 equatorial; C7 on N6 equatorial,0.61
3,C1-O2-N3-C4 124°; C5-N6-C7-O8 168°; N6-C7-O8-H20 151°; O2 on N3 equatorial; C7 on N6 equatorial,12.57
4,C1-O2-N3-C4 -58°; C5-N6-C7-O8 70°; N6-C7-O8-H20 53°; O2 on N3 equatorial; C7 on N6 equatorial,22.26

CON1CCN(Cl)CC1

conformer,shape,relative energy (kJ/mol)
1,C1-O2-N3-C4 -122°; O2 on N3 axial; Cl7 on N6 equatorial,0.00
2,C1-O2-N3-C4 122°; O2 on N3 equatorial; Cl7 on N6 axial,2.46

CON1CCN(N(C)C)CC1

conformer,shape,relative energy (kJ/mol)
1,C1-O2-N3-C4 125°; C5-N6-N7-C8 82°; O2 on N3 equatorial; N7 on N6 equatorial,0.00
2,C1-O2-N3-C4 122°; C5-N6-N7-C8 65°; O2 on N3 equatorial; N7 on N6 equatorial,15.18
3,C1-O2-N3-C4 57°; C5-N6-N7-C8 -152°; O2 on N3 equatorial; N7 on N6 equatorial,21.70